**Heats of reaction, calculated (isolated molecules, 298.15 K, ±0.4 to 0.7 kcal/mol)**

reaction                                                   type                                                                  ΔH (kcal/mol)  Gibbs energy of reaction (kcal/mol)
CC(N)=O + CCC=O = NC(=O)CCC=O + C                          reverse of the exchange of groups with methane                        -3.8           0.1
N#CC(O)CCC(N)=O = NC(=O)CCC=O + C#N                        reverse of the addition of hydrogen cyanide to the carbonyl group     14.1           3.1
NC(=O)CCC=NO + O = NC(=O)CCC=O + NO                        reverse of the oxime formation                                        11.7           11.0
NC(=O)CCCO = NC(=O)CCC=O + [H][H]                          reverse of the hydrogenation of the C=O bond                          17.1           8.4
O=CCC(Br)CC(=O)CO = O=CCC=CC(=O)CO + Br                    reverse of the addition of hydrogen bromide to the C=C bond           14.7           3.7
O=CCCC(O)C(=O)CO = O=CCC=CC(=O)CO + O                      reverse of the addition of water to the C=C bond                      10.0           -1.1
O=C(C=CCC(O)O)CO = O=CCC=CC(=O)CO + O                      reverse of the hydration of the carbonyl group                        8.6            -3.5
O=CCC=CC(=O)C=O + [H][H] = O=CCC=CC(=O)CO                  reverse of the loss of hydrogen from the alcohol                      -24.2          -14.9
C#CC(Cl)CCC[N+](=O)[O-] + Cl = C#CCCCC[N+](=O)[O-] + ClCl  reverse of the chlorination of a saturated carbon                     26.4           25.8
C#CCCCC + C[N+](=O)[O-] = C#CCCCC[N+](=O)[O-] + C          reverse of the exchange of groups with methane                        -5.6           -2.3
C#CCCCC(Cl)[N+](=O)[O-] + Cl = C#CCCCC[N+](=O)[O-] + ClCl  reverse of the chlorination of a saturated carbon                     25.2           24.6
C#CCCCCN + 2 O = C#CCCCC[N+](=O)[O-] + 3 [H][H]            reverse of the reduction of the nitro group with hydrogen             101.6          98.5
CCOC + CP = COCCP + C                                      reverse of the exchange of groups with methane                        -2.4           -0.6
COCC(P)Cl + Cl = COCCP + ClCl                              reverse of the chlorination of a saturated carbon                     27.3           26.8
PCCOCCl + Cl = COCCP + ClCl                                reverse of the chlorination of a saturated carbon                     32.4           31.9
CCP + COC = COCCP + C                                      reverse of the exchange of groups with methane                        -6.1           -4.8
O=CN1C(=O)CC(F)C1Cl + Cl = O=CN1CC(F)CC1=O + ClCl          reverse of the chlorination of a saturated carbon                     28.9           28.2
O=CN1CC(F)C(Cl)C1=O + Cl = O=CN1CC(F)CC1=O + ClCl          reverse of the chlorination of a saturated carbon                     24.5           23.9
O=C(O)N1CC(F)CC1=O + O = O=CN1CC(F)CC1=O + OO              reverse of the oxidation of the C(=O)-H group with hydrogen peroxide  85.0           83.0
CCF + O=COCBr = O=C(CF)OCBr + C                            reverse of the exchange of groups with methane                        -5.0           -3.1
O=C(O)CF + OCBr = O=C(CF)OCBr + O                          reverse of the hydrolysis of the C(=O)-O bond                         0.0            1.3
O=C(CF)OCCl + Br = O=C(CF)OCBr + Cl                        reverse of the exchange of bromine for chlorine                       -1.4           -1.4
CC(=O)OCBr + CF = O=C(CF)OCBr + C                          reverse of the exchange of groups with methane                        -0.9           1.0
NCCC(CN)C(Cl)C=O + Cl = NCCC(CN)CC=O + ClCl                reverse of the chlorination of a saturated carbon                     29.4           28.4
NCCC(CN)CC(=O)O + O = NCCC(CN)CC=O + OO                    reverse of the oxidation of the C(=O)-H group with hydrogen peroxide  89.6           87.7
NCCC(CN)CC(O)O = NCCC(CN)CC=O + O                          reverse of the hydration of the carbonyl group                        8.2            -4.9
COC(O)CC(CN)CCN = NCCC(CN)CC=O + CO                        reverse of the addition of methanol to the carbonyl group             12.0           -1.6
C=CC(Cl)Br + Cl = C=CCBr + ClCl                            reverse of the chlorination of a saturated carbon                     25.7           25.2
C=C + CCBr = C=CCBr + C                                    reverse of the exchange of groups with methane                        -4.3           -3.5
CCCBr = C=CCBr + [H][H]                                    reverse of the hydrogenation of the C=C bond                          31.1           22.3
BrCC1CC=CCC1 = C=CCBr + C=CC=C                             reverse of the Diels-Alder reaction with 1,3-butadiene                40.6           25.9
CC(C)(Cl)c1cnn[nH]1 + Cl = CC(C)c1cnn[nH]1 + ClCl          reverse of the chlorination of a saturated carbon                     31.2           30.1
CC(CCl)c1cnn[nH]1 + Cl = CC(C)c1cnn[nH]1 + ClCl            reverse of the chlorination of a saturated carbon                     28.9           28.1
CC + CCc1cnn[nH]1 = CC(C)c1cnn[nH]1 + C                    reverse of the exchange of groups with methane                        -4.0           -2.9
CCC + Cc1cnn[nH]1 = CC(C)c1cnn[nH]1 + C                    reverse of the exchange of groups with methane                        -3.6           -1.6
C=CCN + O=C(O)COO = C=CCNC(=O)COO + O                      reverse of the hydrolysis of the C(=O)-N bond                         -6.9           -6.6
O=C(COO)NCC1CC=CCC1 = C=CCNC(=O)COO + C=CC=C               reverse of the Diels-Alder reaction with 1,3-butadiene                41.0           25.6
C=CC(Cl)NC(=O)COO + Cl = C=CCNC(=O)COO + ClCl              reverse of the chlorination of a saturated carbon                     30.7           29.6
C=CCNC(=O)C(Cl)OO + Cl = C=CCNC(=O)COO + ClCl              reverse of the chlorination of a saturated carbon                     29.3           27.7
C#CC=CNCCCBr = C#CC=CNCC=C + Br                            reverse of the addition of hydrogen bromide to the C=C bond           17.3           6.6
C#CC(Br)CNCC=C = C#CC=CNCC=C + Br                          reverse of the addition of hydrogen bromide to the C=C bond           4.0            -6.4
C#CC=CNCC1CC=CCC1 = C#CC=CNCC=C + C=CC=C                   reverse of the Diels-Alder reaction with 1,3-butadiene                40.1           25.3
C=CC=CNCC=C = C#CC=CNCC=C + [H][H]                         reverse of the hydrogenation of the C#C bond to C=C                   39.4           30.7
C#CC1COC(=O)C1Cl + Cl = C#CC1COC(=O)C1 + ClCl              reverse of the chlorination of a saturated carbon                     24.6           24.0
C=CC1COC(=O)C1 = C#CC1COC(=O)C1 + [H][H]                   reverse of the hydrogenation of the C#C bond to C=C                   41.5           32.7
C#CC1(Cl)COC(=O)C1 + Cl = C#CC1COC(=O)C1 + ClCl            reverse of the chlorination of a saturated carbon                     26.5           25.8
C#C + CC1COC(=O)C1 = C#CC1COC(=O)C1 + C                    reverse of the exchange of groups with methane                        -5.2           -5.3